Calculated positions (nm), relaxed molecules. Atoms in the order of the SMILES, hydrogens last

## CO/C=C\CC=O

Double bonds: C3=C4, C6=O7

Angles: C1–O2–C3 114°, O2–C3–C4 122°, C3–C4–C5 123°, C4–C5–C6 110°, C5–C6–O7 125°

C3=C4 Z: O2 and C5 on the same side

| atom | x (nm) | y (nm) | z (nm) |
| --- | --- | --- | --- |
| C1 | 0.0417 | -0.0119 | -0.2575 |
| O2 | 0.0339 | 0.0146 | -0.1184 |
| C3 | -0.0554 | -0.0637 | -0.0523 |
| C4 | -0.0911 | -0.0383 | 0.0737 |
| C5 | -0.0363 | 0.0764 | 0.1533 |
| C6 | 0.0831 | 0.0313 | 0.2337 |
| O7 | 0.0932 | 0.0425 | 0.3534 |
| H8 | 0.1177 | 0.0543 | -0.2977 |
| H9 | -0.0538 | 0.0084 | -0.3064 |
| H10 | 0.0706 | -0.1155 | -0.2756 |
| H11 | -0.0951 | -0.1478 | -0.1078 |
| H12 | -0.1595 | -0.1070 | 0.1210 |
| H13 | -0.0022 | 0.1545 | 0.0851 |
| H14 | -0.1103 | 0.1179 | 0.2214 |
| H15 | 0.1636 | -0.0157 | 0.1742 |

## Cc1ccc([C@H](O)/C=C/C(=O)CC#N)cc1

Double bonds: C8=C9, C10=O11
Triple bond: C13#N14
Aromatic bonds: C2:C3, C2:C16, C3:C4, C4:C5, C5:C15, C15:C16

Angles: C1–C2–C3 121°, C1–C2–C16 121°, C3–C2–C16 118°, C2–C3–C4 121°, C3–C4–C5 121°, C4–C5–C6 121°, C4–C5–C15 119°, C6–C5–C15 120°, C5–C6–O7 112°, C5–C6–C8 111°, O7–C6–C8 108°, C6–C8–C9 124°, C8–C9–C10 120°, C9–C10–O11 124°, C9–C10–C12 117°, O11–C10–C12 119°, C10–C12–C13 113°, C12–C13–N14 179°, C5–C15–C16 120°, C2–C16–C15 121°

C6 [C@H]: H22, O7, C8 anticlockwise seen from C5
C8=C9 E: C6 and C10 on opposite sides

| atom | x (nm) | y (nm) | z (nm) |
| --- | --- | --- | --- |
| C1 | -0.2235 | 0.4184 | -0.1447 |
| C2 | -0.1389 | 0.3134 | -0.0785 |
| C3 | -0.1161 | 0.3158 | 0.0588 |
| C4 | -0.0399 | 0.2168 | 0.1203 |
| C5 | 0.0149 | 0.1133 | 0.0455 |
| C6 | 0.0986 | 0.0057 | 0.1113 |
| O7 | 0.2273 | -0.0049 | 0.0530 |
| C8 | 0.0313 | -0.1272 | 0.1011 |
| C9 | 0.0860 | -0.2355 | 0.0453 |
| C10 | 0.0102 | -0.3623 | 0.0400 |
| O11 | -0.1046 | -0.3742 | 0.0766 |
| C12 | 0.0824 | -0.4833 | -0.0201 |
| C13 | 0.2186 | -0.4992 | 0.0299 |
| N14 | 0.3261 | -0.5101 | 0.0708 |
| C15 | -0.0074 | 0.1101 | -0.0922 |
| C16 | -0.0830 | 0.2092 | -0.1531 |
| H17 | -0.2187 | 0.5126 | -0.0903 |
| H18 | -0.1910 | 0.4362 | -0.2471 |
| H19 | -0.3280 | 0.3872 | -0.1481 |
| H20 | -0.1576 | 0.3961 | 0.1183 |
| H21 | -0.0227 | 0.2207 | 0.2271 |
| H22 | 0.1071 | 0.0303 | 0.2179 |
| H23 | 0.2648 | 0.0833 | 0.0488 |
| H24 | -0.0687 | -0.1339 | 0.1424 |
| H25 | 0.1864 | -0.2325 | 0.0054 |
| H26 | 0.0237 | -0.5722 | 0.0013 |
| H27 | 0.0867 | -0.4698 | -0.1284 |
| H28 | 0.0352 | 0.0301 | -0.1511 |
| H29 | -0.0993 | 0.2059 | -0.2601 |

## C=C[C@H](NC(C)=O)O/C=C/B(O)O

Double bonds: C1=C2, C5=O7, C9=C10

Angles: C1–C2–C3 123°, C2–C3–N4 112°, C2–C3–O8 106°, N4–C3–O8 110°, C3–N4–C5 124°, N4–C5–C6 115°, N4–C5–O7 123°, C6–C5–O7 122°, C3–O8–C9 118°, O8–C9–C10 129°, C9–C10–B11 119°, C10–B11–O12 123°, C10–B11–O13 120°, O12–B11–O13 117°

C3 [C@H]: H17, N4, O8 anticlockwise seen from C2
C9=C10 E: O8 and B11 on opposite sides

| atom | x (nm) | y (nm) | z (nm) |
| --- | --- | --- | --- |
| C1 | -0.3248 | 0.0684 | 0.1742 |
| C2 | -0.2753 | 0.0550 | 0.0515 |
| C3 | -0.1332 | 0.0165 | 0.0256 |
| N4 | -0.0589 | 0.1245 | -0.0341 |
| C5 | 0.0527 | 0.1792 | 0.0219 |
| C6 | 0.1186 | 0.2871 | -0.0601 |
| O7 | 0.0979 | 0.1416 | 0.1286 |
| O8 | -0.1382 | -0.0945 | -0.0632 |
| C9 | -0.0258 | -0.1694 | -0.0768 |
| C10 | 0.0919 | -0.1553 | -0.0147 |
| B11 | 0.2063 | -0.2547 | -0.0452 |
| O12 | 0.3292 | -0.2469 | 0.0148 |
| O13 | 0.1870 | -0.3552 | -0.1356 |
| H14 | -0.2635 | 0.0502 | 0.2614 |
| H15 | -0.4273 | 0.0983 | 0.1904 |
| H16 | -0.3367 | 0.0726 | -0.0361 |
| H17 | -0.0823 | -0.0094 | 0.1182 |
| H18 | -0.0924 | 0.1613 | -0.1214 |
| H19 | 0.1946 | 0.2411 | -0.1231 |
| H20 | 0.0482 | 0.3400 | -0.1239 |
| H21 | 0.1674 | 0.3570 | 0.0070 |
| H22 | -0.0431 | -0.2485 | -0.1486 |
| H23 | 0.1067 | -0.0747 | 0.0563 |
| H24 | 0.3356 | -0.1746 | 0.0773 |
| H25 | 0.2657 | -0.4093 | -0.1447 |

## CP(C)/C=C\[C@H]1C[C@@H]1c1ccccc1

Double bond: C4=C5
Aromatic bonds: C9:C10, C9:C14, C10:C11, C11:C12, C12:C13, C13:C14

Angles: C1–P2–C3 98°, C1–P2–C4 99°, C3–P2–C4 99°, P2–C4–C5 125°, C4–C5–C6 126°, C5–C6–C7 119°, C5–C6–C8 118°, C7–C6–C8 60°, C6–C7–C8 61°, C6–C8–C7 60°, C6–C8–C9 120°, C7–C8–C9 121°, C8–C9–C10 120°, C8–C9–C14 122°, C10–C9–C14 118°, C9–C10–C11 121°, C10–C11–C12 120°, C11–C12–C13 119°, C12–C13–C14 120°, C9–C14–C13 121°

C4=C5 Z: P2 and C6 on the same side

| atom | x (nm) | y (nm) | z (nm) |
| --- | --- | --- | --- |
| C1 | 0.0178 | -0.4596 | 0.0181 |
| P2 | 0.0098 | -0.2882 | -0.0481 |
| C3 | 0.1004 | -0.3158 | -0.2058 |
| C4 | 0.1451 | -0.2154 | 0.0486 |
| C5 | 0.1390 | -0.0971 | 0.1112 |
| C6 | 0.0241 | -0.0054 | 0.1136 |
| C7 | 0.0032 | 0.0819 | 0.2343 |
| C8 | 0.0515 | 0.1440 | 0.1064 |
| C9 | -0.0363 | 0.2318 | 0.0253 |
| C10 | 0.0197 | 0.3366 | -0.0476 |
| C11 | -0.0597 | 0.4205 | -0.1250 |
| C12 | -0.1972 | 0.4007 | -0.1308 |
| C13 | -0.2541 | 0.2963 | -0.0586 |
| C14 | -0.1745 | 0.2127 | 0.0186 |
| H15 | 0.1201 | -0.4977 | 0.0193 |
| H16 | -0.0220 | -0.4614 | 0.1194 |
| H17 | -0.0435 | -0.5249 | -0.0439 |
| H18 | 0.1178 | -0.2202 | -0.2548 |
| H19 | 0.1960 | -0.3656 | -0.1895 |
| H20 | 0.0392 | -0.3774 | -0.2718 |
| H21 | 0.2378 | -0.2720 | 0.0552 |
| H22 | 0.2265 | -0.0627 | 0.1660 |
| H23 | -0.0645 | -0.0388 | 0.0614 |
| H24 | -0.0984 | 0.1028 | 0.2641 |
| H25 | 0.0741 | 0.0725 | 0.3153 |
| H26 | 0.1562 | 0.1712 | 0.1038 |
| H27 | 0.1268 | 0.3525 | -0.0436 |
| H28 | -0.0141 | 0.5012 | -0.1807 |
| H29 | -0.2592 | 0.4656 | -0.1908 |
| H30 | -0.3609 | 0.2797 | -0.0627 |
| H31 | -0.2208 | 0.1318 | 0.0736 |

## O=CCO/C=C\CF

Double bonds: O1=C2, C5=C6

Angles: O1–C2–C3 122°, C2–C3–O4 112°, C3–O4–C5 114°, O4–C5–C6 122°, C5–C6–C7 124°, C6–C7–F8 110°

C5=C6 Z: O4 and C7 on the same side

| atom | x (nm) | y (nm) | z (nm) |
| --- | --- | --- | --- |
| O1 | -0.3029 | 0.1868 | -0.0566 |
| C2 | -0.1888 | 0.1498 | -0.0470 |
| C3 | -0.1305 | 0.0419 | -0.1361 |
| O4 | -0.0055 | -0.0039 | -0.0887 |
| C5 | -0.0138 | -0.0821 | 0.0227 |
| C6 | 0.0912 | -0.1058 | 0.1012 |
| C7 | 0.2259 | -0.0468 | 0.0797 |
| F8 | 0.2658 | 0.0217 | 0.1943 |
| H9 | -0.1188 | 0.1930 | 0.0267 |
| H10 | -0.2024 | -0.0397 | -0.1459 |
| H11 | -0.1130 | 0.0845 | -0.2347 |
| H12 | -0.1107 | -0.1270 | 0.0411 |
| H13 | 0.0774 | -0.1725 | 0.1850 |
| H14 | 0.2254 | 0.0237 | -0.0031 |
| H15 | 0.3008 | -0.1238 | 0.0615 |

## C=C(C)C[C@](N)(F)C#N

Double bond: C1=C2
Triple bond: C8#N9

Angles: C1–C2–C3 122°, C1–C2–C4 120°, C3–C2–C4 117°, C2–C4–C5 113°, C4–C5–N6 112°, C4–C5–F7 108°, C4–C5–C8 110°, N6–C5–F7 112°, N6–C5–C8 109°, F7–C5–C8 105°, C5–C8–N9 179°

| atom | x (nm) | y (nm) | z (nm) |
| --- | --- | --- | --- |
| C1 | -0.1002 | -0.1039 | -0.1536 |
| C2 | -0.0238 | -0.0033 | -0.1101 |
| C3 | -0.0436 | 0.1381 | -0.1560 |
| C4 | 0.0881 | -0.0296 | -0.0127 |
| C5 | 0.0489 | 0.0002 | 0.1321 |
| N6 | -0.0645 | -0.0729 | 0.1716 |
| F7 | 0.0296 | 0.1394 | 0.1438 |
| C8 | 0.1616 | -0.0306 | 0.2231 |
| N9 | 0.2511 | -0.0556 | 0.2918 |
| H10 | -0.0830 | -0.2057 | -0.1211 |
| H11 | -0.1807 | -0.0866 | -0.2238 |
| H12 | -0.1262 | 0.1450 | -0.2265 |
| H13 | 0.0468 | 0.1747 | -0.2049 |
| H14 | -0.0632 | 0.2043 | -0.0718 |
| H15 | 0.1748 | 0.0323 | -0.0361 |
| H16 | 0.1184 | -0.1340 | -0.0168 |
| H17 | -0.1402 | -0.0611 | 0.1058 |
| H18 | -0.0939 | -0.0507 | 0.2657 |